Isomers (calculated, isolated molecules, 298.15 K, ±0.009 eV):

**C9H15F3N2OS**

isomer	relative enthalpy (eV)
N[C@H]1SCC[C@H]2[C@@H]1OCCCN2C(F)(F)F	0.279
N[C@H]1SCC[C@@H]2[C@@H]1OCCCN2C(F)(F)F	0.091
N[C@H]1SCC[C@@H]2[C@H]1OCCCN2C(F)(F)F	0.063
N[C@H]1SCC[C@H]2[C@H]1OCCCN2C(F)(F)F	0.000

**C10H18N2**

isomer	relative enthalpy (eV)
C1CC[C@]23NCN[C@@H]2CC[C@H]3C1	1.655
C1CC[C@]23NCN[C@@H]2CC[C@@H]3C1	0.586
C1CC[C@]23NCN[C@H]2CC[C@H]3C1	0.048
C1CC[C@]23NCN[C@H]2CC[C@@H]3C1	0.000

**C4H6N4S**

isomer	relative enthalpy (eV)
C/C(S)=C\c1nn[nH]n1	0.119
C/C(S)=C/c1nn[nH]n1	0.000

**C8H12O3**

isomer	relative enthalpy (eV)
C=C[C@H](OC/C=C/O)C(C)=O	0.128
C=C[C@H](OC/C=C\O)C(C)=O	0.000